Bonds broken and formed, computed (gas phase, 298.15 K, bond dissociation enthalpies in kcal/mol, ±0.5 kcal/mol)

C#CCNC(=O)O + hydrogen chloride, Cl → O=C(O)NCCl + acetylene, C#C
Broken: C-C in C#CCNC(=O)O 116.3, Cl-H in hydrogen chloride, Cl 103.0
Formed: C-Cl in O=C(O)NCCl 78.9, C-H in acetylene, C#C 133.2
ΔH = 219.3 - 212.1 = 7.2 kcal/mol